**Isomers (computed, gas phase, 298.15 K, ±0.3 kcal/mol)**

**C11H16F3NO2**

isomer: relative enthalpy (kcal/mol)
COC(=O)[C@H]1CC[C@@H]2N[C@H](C(F)(F)F)C[C@H]2C1: 0.0
COC(=O)[C@H]1CC[C@H]2N[C@H](C(F)(F)F)C[C@H]2C1: 0.1
COC(=O)[C@H]1CC[C@H]2N[C@H](C(F)(F)F)C[C@@H]2C1: 0.9
COC(=O)[C@H]1CC[C@H]2N[C@@H](C(F)(F)F)C[C@@H]2C1: 2.2

**C9H14N8O**

CCOCN(C)c1nnc(/C=C\n2ncnn2)[nH]1: 0.0
CCOCN(C)c1nnc(/C=C/n2ncnn2)[nH]1: 1.0